## Reaction enthalpies from bond strengths, computed (isolated molecules, 298.15 K, bond dissociation enthalpies in kJ/mol, from a machine-learned potential, ±1.8 kJ/mol)

C=CC(Cl)CC + F (hydrogen fluoride) -> CCC(Cl)C=CF + [H][H] (hydrogen): ΔH 83.5 kJ/mol
  broken: C-H in C=CC(Cl)CC 466.6, F-H in F (hydrogen fluoride) 570.3
  formed: C-F in CCC(Cl)C=CF 518.0, H-H in [H][H] (hydrogen) 435.4